Computed deprotonation enthalpy by substituent (gas phase, 298.15 K, ±0.03 eV):

substituent                molecule                             product                                 deprotonation enthalpy (eV)
4-(trifluoromethyl)phenyl  C=CNC(C(=O)O)c1ccc(C(F)(F)F)cc1      C=CN[C-](C(=O)O)c1ccc(C(F)(F)F)cc1      14.685
hydroxy                    C=CNC(O)C(=O)O                       C=CN[C-](O)C(=O)O                       15.824
4-nitrophenyl              C=CNC(C(=O)O)c1ccc([N+](=O)[O-])cc1  C=CN[C-](C(=O)O)c1ccc([N+](=O)[O-])cc1  14.371
H                          C=CNCC(=O)O                          C=CN[CH-]C(=O)O                         15.720
methoxycarbonyl            C=CNC(C(=O)O)C(=O)OC                 C=CN[C-](C(=O)O)C(=O)OC                 14.436
cyano                      C=CNC(C#N)C(=O)O                     C=CN[C-](C#N)C(=O)O                     14.467
mercapto                   C=CNC(S)C(=O)O                       C=CN[C-](S)C(=O)O                       15.345
vinyl                      C=CNC(C=C)C(=O)O                     C=CN[C-](C=C)C(=O)O                     15.104